## Calculated tautomers (gas phase, 298.15 K, ±2 kJ/mol)

tautomer A: tautomer B, ΔH (A to B) (kJ/mol), ΔG (A to B) (kJ/mol)
- CC(C)C1CCC(=O)C(N(C)C)C1: CC(C)C1CC=C(O)C(N(C)C)C1, 28, 29
- CC(C)C1CCC(=O)C(N(C)C)C1: CC(C)C1CCC(O)=C(N(C)C)C1, 17, 16
- CC(C)C1CCC(=O)C([N+](=O)[O-])C1: CC(C)C1CCC(=O)C(=[N+]([O-])O)C1, 4, 6
- CC(C)C1CCC(=O)C([N+](=O)[O-])C1: CC(C)C1CC=C(O)C(=[N+]([O-])O)C1, 47, 47
- CC(C)C1CCC(=O)C([N+](=O)[O-])C1: CC(C)C1CCC(O)=C([N+](=O)[O-])C1, -10, -8
- CC(C)C1CCC(=O)C([N+](=O)[O-])C1: CC(C)C1CC=C(O)C([N+](=O)[O-])C1, 25, 26
- CC(C)C1CCC(=O)C(c2ccccc2)C1: CC(C)C1CCC(O)=C(c2ccccc2)C1, 20, 21
- CC(C)C1CCC(=O)C(c2ccccc2)C1: CC(C)C1CC=C(O)C(c2ccccc2)C1, 35, 35
- CC(C)C1CCC(=O)CC1: CC(C)C1CC=C(O)CC1, 38, 39
- CC(C)C1CCCCC1=O: CC(C)C1CCCC=C1O, 42, 42
- CC(C)C1CCCCC1=O: CC(C)C1=C(O)CCCC1, 39, 37
- CC1CC(C=O)CCC1=O: CC1CC(=CO)CCC1=O, 32, 31
- CC1CC(C=O)CCC1=O: CC1CC(C=O)CC=C1O, 42, 42
- CC1CC(C=O)CCC1=O: CC1CC(=CO)CC=C1O, 73, 72
- CC1CC(C=O)CCC1=O: CC1=C(O)CCC(C=O)C1, 37, 34